# Reaction energies, calculated (gas phase, 298.15 K, machine-learned potential, ±3 kJ/mol)

reaction	type	heat of reaction (kJ/mol)
OCc1ccc(F)nn1 → O=Cc1ccc(F)nn1 + hydrogen ([H][H])	loss of hydrogen from the alcohol	73.9
OCc1ccc(O)nn1 + chlorine (ClCl) → OCc1cc(Cl)c(O)nn1 + hydrogen chloride (Cl)	chlorination of the aromatic ring	-110.5
Oc1ccc(C2CC2)nn1 + hydrogen ([H][H]) → CCCc1ccc(O)nn1	opening of the three-membered ring with hydrogen	-145.6